Deprotonation enthalpies (computed, isolated molecules, 298.15 K, ±1.8 kJ/mol)

C=NC(=O)CC=O

ion formed: atom | deprotonation enthalpy (kJ/mol)
C=NC(=O)[CH-]C=O: C | 1397

C=NC(=O)CCC

C=NC(=O)[CH-]CC: C | 1506

C=NC(=O)CCC#N

C=NC(=O)[CH-]CC#N: C | 1453

C=NC(=O)CCOC

C=NC(=O)[CH-]COC: C | 1482

C=NC(=O)CCl

C=NC(=O)[CH-]Cl: C | 1463

C=NC(=O)CF

C=NC(=O)[CH-]F: C | 1486

C=NC(=O)CO

C=NC(=O)[CH-]O: C | 1476
C=NC(=O)C[O-]: O | 1520